# Computed enthalpies of homolysis of COS(=O)(=O)OCCF (gas phase, 298.15 K, machine-learned potential, ±0.5 kcal/mol)

bond: radicals formed | enthalpy of homolysis (kcal/mol)
C-O: [CH3] + [O]S(=O)(=O)OCCF | 88.9
O-S: C[O] + O=[S](=O)OCCF | 85.4
O-S: CO[S](=O)=O + [O]CCF | 85.7
C-O: COS([O])(=O)=O + [CH2]CF | 89.5
C-C: [CH2]OS(=O)(=O)OC + [CH2]F | 93.1
C-F: [CH2]COS(=O)(=O)OC + [F] | 113.2
C-H: [CH2]OS(=O)(=O)OCCF + [H] | 102.3
C-H: COS(=O)(=O)O[CH]CF + [H] | 99.4
C-H: COS(=O)(=O)OC[CH]F + [H] | 99.8